## Enthalpies of homolysis, calculated (gas phase, 298.15 K, some bonds left out, from a machine-learned potential, ±0.5 kcal/mol)

### N#CC=C(C1CC1)C(F)(F)F

| bond | radicals formed | enthalpy of homolysis (kcal/mol) |
| --- | --- | --- |
| C-C | [C]#N + [CH]=C(C1CC1)C(F)(F)F | 131.4 |
| C-C | N#CC=[C]C(F)(F)F + [CH]1CC1 | 116.9 |
| C-C | N#CC=[C]C1CC1 + F[C](F)F | 103.4 |
| C-F | N#CC=C([C](F)F)C1CC1 + fluorine atom, [F] | 111.8 |
| C-H | N#C[C]=C(C1CC1)C(F)(F)F + hydrogen atom, [H] | 107.6 |
| C-H | N#CC=C([C]1CC1)C(F)(F)F + hydrogen atom, [H] | 91.8 |
| C-H | N#CC=C(C1[CH]C1)C(F)(F)F + hydrogen atom, [H] | 108.7 |

### COC(=O)C(N)C(=O)NCC(C)=O

| bond | radicals formed | enthalpy of homolysis (kcal/mol) |
| --- | --- | --- |
| C-O | methoxy radical, C[O] + CC(=O)CNC(=O)C(N)[C]=O | 101.1 |
| C-C | CO[C]=O + CC(=O)CNC(=O)[CH]N | 75.0 |
| C-N | COC(=O)[CH]C(=O)NCC(C)=O + amino radical, [NH2] | 80.0 |
| C-C | COC(=O)[CH]N + CC(=O)CN[C]=O | 69.1 |
| C-N | COC(=O)C(N)[C]=O + CC(=O)C[NH] | 99.9 |
| C-N | COC(=O)C(N)C([NH])=O + [CH2]C(C)=O | 94.2 |
| C-C | [CH2]NC(=O)C(N)C(=O)OC + acetyl radical, C[C]=O | 77.3 |
| C-C | COC(=O)C(N)C(=O)NC[C]=O + methyl radical, [CH3] | 86.5 |
| C-H | [CH2]OC(=O)C(N)C(=O)NCC(C)=O + hydrogen atom, [H] | 99.9 |
| C-H | COC(=O)[C](N)C(=O)NCC(C)=O + hydrogen atom, [H] | 72.3 |
| N-H | COC(=O)C([NH])C(=O)NCC(C)=O + hydrogen atom, [H] | 103.1 |
| N-H | COC(=O)C(N)C(=O)[N]CC(C)=O + hydrogen atom, [H] | 113.8 |
| C-H | COC(=O)C(N)C(=O)N[CH]C(C)=O + hydrogen atom, [H] | 81.7 |
| C-H | [CH2]C(=O)CNC(=O)C(N)C(=O)OC + hydrogen atom, [H] | 96.2 |

### BrC1=NCCO1

| bond | radicals formed | enthalpy of homolysis (kcal/mol) |
| --- | --- | --- |
| C-Br | bromine atom, [Br] + [C]1=NCCO1 | 81.3 |
| C-H | BrC1=N[CH]CO1 + hydrogen atom, [H] | 88.3 |
| C-H | BrC1=NC[CH]O1 + hydrogen atom, [H] | 96.1 |

### CC(=O)C(C)CC[N+](=O)[O-]

| bond | radicals formed | enthalpy of homolysis (kcal/mol) |
| --- | --- | --- |
| C-C | methyl radical, [CH3] + CC([C]=O)CC[N+](=O)[O-] | 86.3 |
| C-C | acetyl radical, C[C]=O + C[CH]CC[N+](=O)[O-] | 83.5 |
| C-C | CC(=O)[CH]CC[N+](=O)[O-] + methyl radical, [CH3] | 82.8 |
| C-C | C[CH]C(C)=O + [CH2]C[N+](=O)[O-] | 82.9 |
| C-C | [CH2]C(C)C(C)=O + [CH2][N+](=O)[O-] | 93.3 |
| C-H | [CH2]C(=O)C(C)CC[N+](=O)[O-] + hydrogen atom, [H] | 97.9 |
| C-H | C[C](CC[N+](=O)[O-])C(C)=O + hydrogen atom, [H] | 91.1 |
| C-H | [CH2]C(CC[N+](=O)[O-])C(C)=O + hydrogen atom, [H] | 101.5 |
| C-H | CC(=O)C(C)[CH]C[N+](=O)[O-] + hydrogen atom, [H] | 100.6 |
| C-H | CC(=O)C(C)C[CH][N+](=O)[O-] + hydrogen atom, [H] | 98.8 |
| C-N | [CH2]CC(C)C(C)=O + O=[N+][O-] | 64.0 |

### N#Cc1ccc(-c2ccc[nH]2)cc1

| bond | radicals formed | enthalpy of homolysis (kcal/mol) |
| --- | --- | --- |
| C-C | [C]#N + [c]1ccc(-c2ccc[nH]2)cc1 | 134.4 |
| C-C | N#Cc1cc[c]cc1 + [c]1ccc[nH]1 | 127.0 |
| C-H | N#Cc1[c]cc(-c2ccc[nH]2)cc1 + hydrogen atom, [H] | 114.4 |
| C-H | N#Cc1c[c]c(-c2ccc[nH]2)cc1 + hydrogen atom, [H] | 113.3 |
| C-H | N#Cc1ccc(-c2[c]cc[nH]2)cc1 + hydrogen atom, [H] | 118.9 |
| C-H | N#Cc1ccc(-c2c[c]c[nH]2)cc1 + hydrogen atom, [H] | 119.5 |
| C-H | N#Cc1ccc(-c2cc[c][nH]2)cc1 + hydrogen atom, [H] | 119.8 |
| N-H | N#Cc1ccc(C2=CC=C[N]2)cc1 + hydrogen atom, [H] | 88.7 |

### C#Cc1ccc2ccc(S)nc2c1

| bond | radicals formed | enthalpy of homolysis (kcal/mol) |
| --- | --- | --- |
| C-C | [C]#C + Sc1ccc2cc[c]cc2n1 | 139.6 |
| C-S | C#Cc1ccc2cc[c]nc2c1 + sulfanyl radical, [SH] | 84.8 |
| C-H | [C]#Cc1ccc2ccc(S)nc2c1 + hydrogen atom, [H] | 131.1 |
| C-H | C#Cc1[c]cc2ccc(S)nc2c1 + hydrogen atom, [H] | 114.5 |
| C-H | C#Cc1c[c]c2ccc(S)nc2c1 + hydrogen atom, [H] | 113.1 |
| C-H | C#Cc1ccc2[c]cc(S)nc2c1 + hydrogen atom, [H] | 112.7 |
| C-H | C#Cc1ccc2c[c]c(S)nc2c1 + hydrogen atom, [H] | 113.7 |
| S-H | C#Cc1ccc2ccc([S])nc2c1 + hydrogen atom, [H] | 87.2 |
| C-H | C#Cc1[c]c2nc(S)ccc2cc1 + hydrogen atom, [H] | 116.3 |

### O=C(c1ccc(Cl)cc1)C1CO1

| bond | radicals formed | enthalpy of homolysis (kcal/mol) |
| --- | --- | --- |
| C-C | O=[C]C1CO1 + Clc1cc[c]cc1 | 99.0 |
| C-Cl | O=C(c1cc[c]cc1)C1CO1 + chlorine atom, [Cl] | 97.9 |
| C-C | O=[C]c1ccc(Cl)cc1 + [CH]1CO1 | 87.7 |
| C-H | O=C(c1[c]cc(Cl)cc1)C1CO1 + hydrogen atom, [H] | 114.8 |
| C-H | O=C(c1c[c]c(Cl)cc1)C1CO1 + hydrogen atom, [H] | 114.5 |
| C-H | O=C([C]1CO1)c1ccc(Cl)cc1 + hydrogen atom, [H] | 95.8 |
| C-H | O=C(c1ccc(Cl)cc1)C1[CH]O1 + hydrogen atom, [H] | 104.9 |

### CC(=O)c1ccc(C#N)cc1

| bond | radicals formed | enthalpy of homolysis (kcal/mol) |
| --- | --- | --- |
| C-C | methyl radical, [CH3] + N#Cc1ccc([C]=O)cc1 | 85.8 |
| C-C | acetyl radical, C[C]=O + N#Cc1cc[c]cc1 | 97.2 |
| C-C | CC(=O)c1cc[c]cc1 + [C]#N | 132.8 |
| C-H | [CH2]C(=O)c1ccc(C#N)cc1 + hydrogen atom, [H] | 96.6 |
| C-H | CC(=O)c1[c]cc(C#N)cc1 + hydrogen atom, [H] | 112.5 |
| C-H | CC(=O)c1c[c]c(C#N)cc1 + hydrogen atom, [H] | 114.5 |